## Acidities, computed (gas phase, 298.15 K, from a machine-learned potential, ±0.6 kcal/mol)

### C=Cc1ccc2ccc(S(C)(=O)=O)cc2n1

| ion formed | atom | deprotonation enthalpy (kcal/mol) |
| --- | --- | --- |
| C=Cc1ccc2ccc(S([CH2-])(=O)=O)cc2n1 | C | 359.5 |

### ONC1CCCC(Cl)C1

| ion formed | atom | deprotonation enthalpy (kcal/mol) |
| --- | --- | --- |
| [O-]NC1CCCC(Cl)C1 | O | 370.8 |
| O[N-]C1CCCC(Cl)C1 | N | 379.5 |